## Enthalpies of homolysis, computed (gas phase, 298.15 K, from a machine-learned potential, ±2 kJ/mol)

### C=CC1CC(=O)N(OC(C)=O)C1

bond,radicals formed,enthalpy of homolysis (kJ/mol)
N-O,C=CC1C[N]C(=O)C1 + CC([O])=O,244.1
C-O,C=CC1CC(=O)N([O])C1 + acetyl radical (C[C]=O),288.0
C-H,C=C[C]1CC(=O)N(OC(C)=O)C1 + hydrogen atom ([H]),343.7
C-H,C=CC1[CH]N(OC(C)=O)C(=O)C1 + hydrogen atom ([H]),393.6
C-C,C=CC1CC(=O)N(O[C]=O)C1 + methyl radical ([CH3]),397.2
C-H,C=CC1[CH]C(=O)N(OC(C)=O)C1 + hydrogen atom ([H]),400.6
C-C,vinyl radical ([CH]=C) + CC(=O)ON1C[CH]CC1=O,410.0
C-H,[CH2]C(=O)ON1CC(C=C)CC1=O + hydrogen atom ([H]),415.3
C-H,C=[C]C1CC(=O)N(OC(C)=O)C1 + hydrogen atom ([H]),454.4
C-H,[CH]=CC1CC(=O)N(OC(C)=O)C1 + hydrogen atom ([H]),467.2

### CCc1ccc(O)cc1

bond,radicals formed,enthalpy of homolysis (kJ/mol)
C-C,methyl radical ([CH3]) + [CH2]c1ccc(O)cc1,322.1
O-H,CCc1ccc([O])cc1 + hydrogen atom ([H]),359.8
C-H,C[CH]c1ccc(O)cc1 + hydrogen atom ([H]),364.5
C-H,[CH2]Cc1ccc(O)cc1 + hydrogen atom ([H]),425.5
C-C,ethyl radical ([CH2]C) + Oc1cc[c]cc1,429.7
C-O,CCc1cc[c]cc1 + hydroxyl radical ([OH]),465.3
C-H,CCc1[c]cc(O)cc1 + hydrogen atom ([H]),470.7
C-H,CCc1c[c]c(O)cc1 + hydrogen atom ([H]),472.9

### CC(=O)C1CCOC1

bond,radicals formed,enthalpy of homolysis (kJ/mol)
C-C,acetyl radical (C[C]=O) + [CH]1CCOC1,339.1
C-C,methyl radical ([CH3]) + O=[C]C1CCOC1,354.4
C-H,CC(=O)[C]1CCOC1 + hydrogen atom ([H]),369.8
C-H,CC(=O)C1[CH]OCC1 + hydrogen atom ([H]),386.3
C-H,CC(=O)C1C[CH]OC1 + hydrogen atom ([H]),393.8
C-H,[CH2]C(=O)C1CCOC1 + hydrogen atom ([H]),402.3
C-H,CC(=O)C1[CH]COC1 + hydrogen atom ([H]),410.2

### N#Cc1cc2ccc(C(=O)O)cc2o1

bond,radicals formed,enthalpy of homolysis (kJ/mol)
C-C,N#Cc1cc2cc[c]cc2o1 + O=[C]O,447.1
C-O,N#Cc1cc2ccc([C]=O)cc2o1 + hydroxyl radical ([OH]),459.7
O-H,N#Cc1cc2ccc(C([O])=O)cc2o1 + hydrogen atom ([H]),461.0
C-H,N#Cc1cc2[c]cc(C(=O)O)cc2o1 + hydrogen atom ([H]),478.4
C-H,N#Cc1cc2c[c]c(C(=O)O)cc2o1 + hydrogen atom ([H]),480.3
C-H,N#Cc1cc2ccc(C(=O)O)[c]c2o1 + hydrogen atom ([H]),488.6
C-H,N#Cc1[c]c2ccc(C(=O)O)cc2o1 + hydrogen atom ([H]),507.9
C-C,[C]#N + O=C(O)c1ccc2c[c]oc2c1,571.9

### COCC(N)CCC#N

bond,radicals formed,enthalpy of homolysis (kJ/mol)
C-C,[CH2]OC + N#CCC[CH]N,340.2
C-O,methyl radical ([CH3]) + N#CCCC(N)C[O],352.1
C-C,[CH2]C(N)COC + [CH2]C#N,353.9
C-C,COC[CH]N + [CH2]CC#N,356.7
C-O,methoxy radical (C[O]) + [CH2]C(N)CCC#N,366.4
C-N,COC[CH]CCC#N + amino radical ([NH2]),369.4
C-H,COC[C](N)CCC#N + hydrogen atom ([H]),388.9
C-H,COCC(N)C[CH]C#N + hydrogen atom ([H]),391.0
C-H,CO[CH]C(N)CCC#N + hydrogen atom ([H]),400.9
C-H,[CH2]OCC(N)CCC#N + hydrogen atom ([H]),407.8
N-H,COCC([NH])CCC#N + hydrogen atom ([H]),421.9
C-H,COCC(N)[CH]CC#N + hydrogen atom ([H]),426.6
C-C,[CH2]CC(N)COC + [C]#N,510.8

### CC(=O)CC1CCC1=O

bond,radicals formed,enthalpy of homolysis (kJ/mol)
C-C,[CH2]C(C)=O + O=C1[CH]CC1,330.0
C-C,acetyl radical (C[C]=O) + [CH2]C1CCC1=O,350.4
C-C,methyl radical ([CH3]) + O=[C]CC1CCC1=O,357.9
C-H,CC(=O)C[C]1CCC1=O + hydrogen atom ([H]),380.5
C-H,CC(=O)[CH]C1CCC1=O + hydrogen atom ([H]),383.8
C-H,CC(=O)CC1C[CH]C1=O + hydrogen atom ([H]),393.4
C-H,[CH2]C(=O)CC1CCC1=O + hydrogen atom ([H]),403.3
C-H,CC(=O)CC1[CH]CC1=O + hydrogen atom ([H]),424.9

### Cc1ccc(CC(=O)S)cc1

bond,radicals formed,enthalpy of homolysis (kJ/mol)
C-C,[CH2]c1ccc(C)cc1 + O=[C]S,287.1
C-S,Cc1ccc(C[C]=O)cc1 + sulfanyl radical ([SH]),311.9
C-H,Cc1ccc([CH]C(=O)S)cc1 + hydrogen atom ([H]),346.8
S-H,Cc1ccc(CC(=O)[S])cc1 + hydrogen atom ([H]),364.0
C-H,[CH2]c1ccc(CC(=O)S)cc1 + hydrogen atom ([H]),374.2
C-C,Cc1cc[c]cc1 + [CH2]C(=O)S,409.6
C-C,methyl radical ([CH3]) + O=C(S)Cc1cc[c]cc1,433.3
C-H,Cc1[c]cc(CC(=O)S)cc1 + hydrogen atom ([H]),471.4
C-H,Cc1c[c]c(CC(=O)S)cc1 + hydrogen atom ([H]),471.8

### CN(C)c1csc(Br)n1

bond,radicals formed,enthalpy of homolysis (kJ/mol)
C-N,methyl radical ([CH3]) + C[N]c1csc(Br)n1,292.5
C-Br,CN(C)c1cs[c]n1 + bromine atom ([Br]),328.7
C-H,[CH2]N(C)c1csc(Br)n1 + hydrogen atom ([H]),385.5
C-N,C[N]C + Brc1n[c]cs1,421.3
C-H,CN(C)c1[c]sc(Br)n1 + hydrogen atom ([H]),460.2